Conformers (calculated, gas phase, atoms numbered as in the SMILES, hydrogens last, ±0.4 kJ/mol):

C#C[C@@H](C(=O)c1cnc(F)cc1C(=O)OC)c1nnno1

{"conformer": "1", "shape": "C2-C3-C4-O5 159°; C3-C4-C6-C7 129°; C11-C12-C13-O14 156°; C12-C13-O15-C16 180°; C2-C3-C17-N18 115°", "relative_energy_kj_per_mol": 0.00}
{"conformer": "2", "shape": "C2-C3-C4-O5 -100°; C3-C4-C6-C7 -94°; C11-C12-C13-O14 179°; C12-C13-O15-C16 178°; C2-C3-C17-N18 -53°", "relative_energy_kj_per_mol": 0.43}
{"conformer": "3", "shape": "C2-C3-C4-O5 103°; C3-C4-C6-C7 103°; C11-C12-C13-O14 -2°; C12-C13-O15-C16 -179°; C2-C3-C17-N18 145°", "relative_energy_kj_per_mol": 0.43}
{"conformer": "4", "shape": "C2-C3-C4-O5 178°; C3-C4-C6-C7 114°; C11-C12-C13-O14 167°; C12-C13-O15-C16 180°; C2-C3-C17-N18 -80°", "relative_energy_kj_per_mol": 2.22}
{"conformer": "5", "shape": "C2-C3-C4-O5 122°; C3-C4-C6-C7 106°; C11-C12-C13-O14 176°; C12-C13-O15-C16 179°; C2-C3-C17-N18 134°", "relative_energy_kj_per_mol": 3.81}

N#Cc1cc(/C=N/O)ncn1

{"conformer": "1", "shape": "C4-C5-C6-N7 0°; C6-N7-O8-H14 180°", "relative_energy_kj_per_mol": 0.00}
{"conformer": "2", "shape": "C4-C5-C6-N7 -180°; C6-N7-O8-H14 180°", "relative_energy_kj_per_mol": 15.25}

N#Cc1cc(/C=N\O)ncn1

{"conformer": "1", "shape": "C4-C5-C6-N7 0°; C6-N7-O8-H14 180°", "relative_energy_kj_per_mol": 0.00}
{"conformer": "2", "shape": "C4-C5-C6-N7 180°; C6-N7-O8-H14 0°; hydrogen bond O8-H···N9 1.76 Å", "relative_energy_kj_per_mol": 3.26}
{"conformer": "3", "shape": "C4-C5-C6-N7 -157°; C6-N7-O8-H14 178°", "relative_energy_kj_per_mol": 20.05}

C[S@@](=O)C[P@@H][N+](=O)[O-]

{"conformer": "1", "shape": "C1-S2-C4-P5 -174°; S2-C4-P5-N6 -66°; C4-P5-N6-O7 -34°", "relative_energy_kj_per_mol": 0.00}
{"conformer": "2", "shape": "C1-S2-C4-P5 -81°; S2-C4-P5-N6 177°; C4-P5-N6-O7 142°", "relative_energy_kj_per_mol": 0.40}
{"conformer": "3", "shape": "C1-S2-C4-P5 -62°; S2-C4-P5-N6 117°; C4-P5-N6-O7 -34°", "relative_energy_kj_per_mol": 3.80}
{"conformer": "4", "shape": "C1-S2-C4-P5 -82°; S2-C4-P5-N6 -75°; C4-P5-N6-O7 153°", "relative_energy_kj_per_mol": 5.37}
{"conformer": "5", "shape": "C1-S2-C4-P5 -153°; S2-C4-P5-N6 -140°; C4-P5-N6-O7 153°", "relative_energy_kj_per_mol": 7.27}

CC(=O)O[C@@H](CBr)C(F)(F)F

{"conformer": "1", "shape": "C1-C2-O4-C5 -176°; C2-O4-C5-C6 129°; O4-C5-C6-Br7 -67°; O4-C5-C8-F9 178°", "relative_energy_kj_per_mol": 0.00}
{"conformer": "2", "shape": "C1-C2-O4-C5 -180°; C2-O4-C5-C6 79°; O4-C5-C6-Br7 49°; O4-C5-C8-F9 -57°", "relative_energy_kj_per_mol": 6.19}
{"conformer": "3", "shape": "C1-C2-O4-C5 179°; C2-O4-C5-C6 87°; O4-C5-C6-Br7 -166°; O4-C5-C8-F9 -62°", "relative_energy_kj_per_mol": 7.72}
{"conformer": "4", "shape": "C1-C2-O4-C5 177°; C2-O4-C5-C6 134°; O4-C5-C6-Br7 -171°; O4-C5-C8-F9 171°", "relative_energy_kj_per_mol": 9.28}
{"conformer": "5", "shape": "C1-C2-O4-C5 174°; C2-O4-C5-C6 -46°; O4-C5-C6-Br7 -54°; O4-C5-C8-F9 166°", "relative_energy_kj_per_mol": 17.14}

C[C@@H]([C@H](/C=N/O)C(N)=O)[C@@H]1CNCC[C@@]1(S)Cc1cccnn1

{"conformer": "1", "shape": "C1-C2-C3-C4 -46°; C2-C3-C4-N5 119°; C4-N5-O6-H30 -179°; C2-C3-C7-N8 -130°; C3-C7-N8-H31 18°; C2 on C10 equatorial; S16 on C15 axial; C17 on C15 equatorial; hydrogen bond N8-H···N23 2.20 Å", "relative_energy_kj_per_mol": 0.00}
{"conformer": "2", "shape": "C1-C2-C3-C4 46°; C2-C3-C4-N5 134°; C4-N5-O6-H30 177°; C2-C3-C7-N8 167°; C3-C7-N8-H31 7°; C2 on C10 equatorial; S16 on C15 axial; C17 on C15 equatorial", "relative_energy_kj_per_mol": 1.15}
{"conformer": "3", "shape": "C1-C2-C3-C4 54°; C2-C3-C4-N5 121°; C4-N5-O6-H30 179°; C2-C3-C7-N8 160°; C3-C7-N8-H31 10°; C2 on C10 equatorial; S16 on C15 axial; C17 on C15 equatorial", "relative_energy_kj_per_mol": 11.13}
{"conformer": "4", "shape": "C1-C2-C3-C4 67°; C2-C3-C4-N5 -15°; C4-N5-O6-H30 176°; C2-C3-C7-N8 -62°; C3-C7-N8-H31 -15°; C2 on C10 equatorial; S16 on C15 axial; C17 on C15 equatorial; hydrogen bond N8-H···N23 2.04 Å", "relative_energy_kj_per_mol": 17.00}
{"conformer": "5", "shape": "C1-C2-C3-C4 -58°; C2-C3-C4-N5 130°; C4-N5-O6-H30 179°; C2-C3-C7-N8 71°; C3-C7-N8-H31 15°; C2 on C10 equatorial; S16 on C15 axial; C17 on C15 equatorial", "relative_energy_kj_per_mol": 17.69}